Isomers, calculated (isolated molecules, 298.15 K, ±0.3 kcal/mol)

C8H11NO2

isomer: enthalpy above the lowest of these (kcal/mol)
- C=C[C@H](C=O)N/C=C/[C@H]1CO1: 0.0
- C=C[C@H](C=O)N/C=C\[C@@H]1CO1: 1.8
- C=C[C@H](C=O)N/C=C/[C@@H]1CO1: 0.9
- C=C[C@H](C=O)N/C=C\[C@H]1CO1: 1.3

C15H17BN4O3

- C=Cc1ccc(OCC)nc1/C(=C/C=C/c1nnc[nH]1)B(O)O: 0.0
- C=Cc1ccc(OCC)nc1/C(=C/C=C\c1nnc[nH]1)B(O)O: 3.2
- C=Cc1ccc(OCC)nc1/C(=C\C=C\c1nnc[nH]1)B(O)O: 3.6
- C=Cc1ccc(OCC)nc1/C(=C\C=C/c1nnc[nH]1)B(O)O: 1.5